**Isomers of C3H5FN2O3 (computed, isolated molecules, 298.15 K, ±1.7 kJ/mol)**

isomer: ΔH relative to the lowest isomer listed (kJ/mol)
N=C(CF)OC[N+](=O)[O-]: 470.1
O=CN(CF)C[N+](=O)[O-]: 419.1
O=C(CF)NC[N+](=O)[O-]: 394.8
O=C(C[N+](=O)[O-])NCF: 393.0
CC(=O)NN(F)C(=O)O: 326.7
COC(=O)NC(=O)NF: 268.9
NC(=O)[C@H](NF)C(=O)O: 240.4
O=C(O)NC(=O)NCF: 0.0